Computed enthalpies of isomers of C3H4BrFO (isolated molecules, 298.15 K, from a machine-learned potential, ±0.3 kcal/mol)

| isomer | ΔH relative to the lowest isomer listed (kcal/mol) |
| --- | --- |
| O=CC[C@H](F)Br | 0.0 |
| FCO/C=C\Br | 15.4 |